Computed bonds broken and formed (gas phase, 298.15 K, bond dissociation enthalpies in kJ/mol, machine-learned potential, ±3 kJ/mol)

ON1CCC(Cc2ccccc2)C1 + CCl (chloromethane) -> CO (methanol) + ClN1CCC(Cc2ccccc2)C1; broken O-N in ON1CCC(Cc2ccccc2)C1 248.6, C-Cl in CCl (chloromethane) 349.7; formed O-C in CO (methanol) 384.1, N-Cl in ClN1CCC(Cc2ccccc2)C1 233.1; ΔH 598.3 - 617.2 = -18.9 kJ/mol